# Geometry, computed (isolated molecules, Å, at the energy minimum)

37
C12H22O2S
H 1.366 2.934 -1.640
H -2.346 1.238 1.167
C 1.353 -1.907 -0.287
H 0.802 -2.556 -0.974
C -1.471 3.033 0.348
C -0.918 -0.807 0.109
H 2.783 -0.316 -0.435
H 1.166 1.218 0.126
H -0.260 4.537 -0.621
H 2.680 -1.337 -1.852
H -0.277 2.590 -2.157
C -1.371 1.587 0.822
O -0.941 -2.000 2.916
H 0.588 3.596 0.591
C -0.864 -3.869 1.118
H -1.136 -1.417 -0.771
H -1.751 -0.932 0.801
C 0.391 2.588 -1.290
C -0.145 3.530 -0.218
C 1.194 0.219 -1.760
C 0.518 1.160 -0.759
H 1.824 0.811 -2.427
C -0.860 0.676 -0.293
H 0.846 -0.599 1.368
C 2.079 -0.832 -1.093
H -1.772 -3.468 0.676
O 1.224 -3.130 2.471
H 2.094 -2.524 0.222
H -0.206 -4.296 0.366
S -0.014 -2.585 1.988
H -2.237 3.095 -0.430
H -1.109 -4.614 1.871
H 0.442 -0.260 -2.397
H -1.541 0.795 -1.145
C 0.364 -1.356 0.741
H -0.694 1.520 1.681
H -1.799 3.677 1.165
SMILES: CS(=O)(=O)[C@H]1CCC[C@H]2CCCC[C@@H]2C1

37
C12H22O2S
C -1.708 -0.019 -0.367
H -4.642 0.347 -0.469
C 2.107 -2.143 0.980
H -2.255 1.679 -1.551
H 3.879 -1.000 0.590
H -0.858 -1.669 0.687
H -4.977 0.934 1.181
C 1.129 1.685 -0.990
H 2.054 -0.506 2.369
C -1.402 1.361 -0.951
H 0.161 0.680 1.430
H 1.930 1.984 -1.670
C 1.346 -1.070 1.754
H -0.095 -1.316 -0.832
H 2.627 -2.805 1.675
H -0.029 0.487 -2.391
H -2.276 -0.613 -1.088
C 0.621 -0.098 0.817
H 0.922 2.554 -0.359
C 2.434 -0.498 -0.910
H 1.771 -1.015 -1.610
C 1.664 0.555 -0.110
S -2.829 0.105 1.027
C 3.104 -1.513 0.012
C -4.254 0.921 0.368
C -0.493 -0.847 0.067
H 2.400 1.019 0.558
O -2.253 0.968 2.023
H -1.299 2.082 -0.137
H -0.245 2.213 -2.532
H 1.402 -2.769 0.425
C -0.132 1.405 -1.806
H 0.625 -1.526 2.435
H -3.997 1.934 0.077
H 3.189 0.003 -1.520
H 3.606 -2.284 -0.574
O -3.228 -1.226 1.392
SMILES: CS(=O)(=O)[C@H]1CCC[C@@H]2CCCC[C@@H]2C1